Computed conformers (gas phase, atoms numbered as in the SMILES, hydrogens last, from a machine-learned potential, ±0.004 eV)

CCN(c1nnns1)[C@@]1(S)CCSC[C@H]1C(=O)O:

| conformer | shape | relative energy (eV) |
| --- | --- | --- |
| 1 | C1-C2-N3-C4 91°; C2-N3-C4-N5 166°; C2-N3-C9-S10 -99°; N3-C9-S10-H24 -61°; C14-C15-C16-O17 119°; N3 on C9 equatorial; S10 on C9 axial; C16 on C15 axial | 0.000 |
| 2 | C1-C2-N3-C4 75°; C2-N3-C4-N5 -158°; C2-N3-C9-S10 88°; N3-C9-S10-H24 67°; C14-C15-C16-O17 20°; N3 on C9 axial; S10 on C9 equatorial; C16 on C15 equatorial | 0.176 |
| 3 | C1-C2-N3-C4 -77°; C2-N3-C4-N5 -3°; C2-N3-C9-S10 58°; N3-C9-S10-H24 51°; C14-C15-C16-O17 119°; N3 on C9 equatorial; S10 on C9 axial; C16 on C15 axial | 0.176 |
| 4 | C1-C2-N3-C4 79°; C2-N3-C4-N5 19°; C2-N3-C9-S10 94°; N3-C9-S10-H24 158°; C14-C15-C16-O17 117°; N3 on C9 equatorial; S10 on C9 axial; C16 on C15 axial | 0.265 |
| 5 | C1-C2-N3-C4 -72°; C2-N3-C4-N5 168°; C2-N3-C9-S10 -50°; N3-C9-S10-H24 -66°; C14-C15-C16-O17 -37°; N3 on C9 axial; S10 on C9 equatorial; C16 on C15 equatorial | 0.348 |

O=C(O)/C=C/C=C\C=C\S:

| conformer | shape | relative energy (eV) |
| --- | --- | --- |
| 1 | O1-C2-O3-H11 0°; O1-C2-C4-C5 0°; C4-C5-C6-C7 -180°; C6-C7-C8-C9 180°; C8-C9-S10-H18 0° | 0.000 |
| 2 | O1-C2-O3-H11 0°; O1-C2-C4-C5 0°; C4-C5-C6-C7 180°; C6-C7-C8-C9 180°; C8-C9-S10-H18 -180° | 0.019 |
| 3 | O1-C2-O3-H11 0°; O1-C2-C4-C5 -180°; C4-C5-C6-C7 -180°; C6-C7-C8-C9 180°; C8-C9-S10-H18 0° | 0.022 |
| 4 | O1-C2-O3-H11 0°; O1-C2-C4-C5 180°; C4-C5-C6-C7 180°; C6-C7-C8-C9 180°; C8-C9-S10-H18 -179° | 0.035 |
| 5 | O1-C2-O3-H11 0°; O1-C2-C4-C5 -1°; C4-C5-C6-C7 -36°; C6-C7-C8-C9 176°; C8-C9-S10-H18 0° | 0.152 |

CSCS(=O)(=O)C1CCCC1:

| conformer | shape | relative energy (eV) |
| --- | --- | --- |
| 1 | C1-S2-C3-S4 -77°; S2-C3-S4-O5 -173°; C3-S4-C7-C8 -57° | 0.000 |
| 2 | C1-S2-C3-S4 -74°; S2-C3-S4-O5 59°; C3-S4-C7-C8 -158° | 0.081 |
| 3 | C1-S2-C3-S4 -74°; S2-C3-S4-O5 54°; C3-S4-C7-C8 -166° | 0.087 |
| 4 | C1-S2-C3-S4 74°; S2-C3-S4-O5 -61°; C3-S4-C7-C8 -95° | 0.119 |
| 5 | C1-S2-C3-S4 -74°; S2-C3-S4-O5 61°; C3-S4-C7-C8 80° | 0.129 |

C=C(N)/C=C\[N+](=O)[O-]:

| conformer | shape | relative energy (eV) |
| --- | --- | --- |
| 1 | C1-C2-N3-H11 -146°; C1-C2-C4-C5 176°; C4-C5-N6-O7 -33°; hydrogen bond N3-H···O7 1.91 Å | 0.000 |
| 2 | C1-C2-N3-H11 -12°; C1-C2-C4-C5 73°; C4-C5-N6-O7 41° | 0.128 |
| 3 | C1-C2-N3-H11 -20°; C1-C2-C4-C5 -50°; C4-C5-N6-O7 125° | 0.209 |

COC(=O)c1cnc(NN)cn1:

| conformer | shape | relative energy (eV) |
| --- | --- | --- |
| 1 | C1-O2-C3-O4 0°; O2-C3-C5-C6 -180°; N7-C8-N9-N10 -14°; C8-N9-N10-H18 83° | 0.000 |
| 2 | C1-O2-C3-O4 0°; O2-C3-C5-C6 0°; N7-C8-N9-N10 14°; C8-N9-N10-H18 30° | 0.039 |
| 3 | C1-O2-C3-O4 0°; O2-C3-C5-C6 -178°; N7-C8-N9-N10 -162°; C8-N9-N10-H18 41° | 0.050 |
| 4 | C1-O2-C3-O4 0°; O2-C3-C5-C6 1°; N7-C8-N9-N10 -162°; C8-N9-N10-H18 100° | 0.078 |

O=C(O)CCC[C@@H](Cl)Oc1ccccc1:

| conformer | shape | relative energy (eV) |
| --- | --- | --- |
| 1 | O1-C2-O3-H16 0°; O1-C2-C4-C5 9°; C2-C4-C5-C6 70°; C4-C5-C6-C7 -176°; C5-C6-C7-Cl8 175° | 0.000 |
| 2 | O1-C2-O3-H16 5°; O1-C2-C4-C5 -111°; C2-C4-C5-C6 76°; C4-C5-C6-C7 -61°; C5-C6-C7-Cl8 -173° | 0.009 |
| 3 | O1-C2-O3-H16 -1°; O1-C2-C4-C5 -16°; C2-C4-C5-C6 -63°; C4-C5-C6-C7 -54°; C5-C6-C7-Cl8 -177° | 0.023 |
| 4 | O1-C2-O3-H16 0°; O1-C2-C4-C5 0°; C2-C4-C5-C6 -179°; C4-C5-C6-C7 -178°; C5-C6-C7-Cl8 176° | 0.027 |
| 5 | O1-C2-O3-H16 0°; O1-C2-C4-C5 3°; C2-C4-C5-C6 176°; C4-C5-C6-C7 77°; C5-C6-C7-Cl8 171° | 0.050 |